Bond dissociation enthalpies (computed, gas phase, 298.15 K, some bonds left out, from a machine-learned potential, ±0.02 eV)

**N#CCC(=O)CN**

{"bond": "C-H", "radicals_formed": "N#CCC(=O)[CH]N + [H]", "bond_dissociation_enthalpy_ev": 3.189}
{"bond": "C-C", "radicals_formed": "[CH2]C#N + NC[C]=O", "bond_dissociation_enthalpy_ev": 3.213}
{"bond": "C-C", "radicals_formed": "N#CC[C]=O + [CH2]N", "bond_dissociation_enthalpy_ev": 3.446}
{"bond": "C-N", "radicals_formed": "[CH2]C(=O)CC#N + [NH2]", "bond_dissociation_enthalpy_ev": 3.453}
{"bond": "C-H", "radicals_formed": "N#C[CH]C(=O)CN + [H]", "bond_dissociation_enthalpy_ev": 3.872}
{"bond": "N-H", "radicals_formed": "N#CCC(=O)C[NH] + [H]", "bond_dissociation_enthalpy_ev": 4.381}
{"bond": "C-C", "radicals_formed": "[C]#N + [CH2]C(=O)CN", "bond_dissociation_enthalpy_ev": 4.870}

**CCOC(=O)NCC(C)=O**

{"bond": "C-C", "radicals_formed": "[CH2]NC(=O)OCC + C[C]=O", "bond_dissociation_enthalpy_ev": 3.393}
{"bond": "C-C", "radicals_formed": "CCOC(=O)NC[C]=O + [CH3]", "bond_dissociation_enthalpy_ev": 3.751}
{"bond": "C-O", "radicals_formed": "[CH2]C + CC(=O)CNC([O])=O", "bond_dissociation_enthalpy_ev": 3.888}
{"bond": "C-C", "radicals_formed": "[CH3] + [CH2]OC(=O)NCC(C)=O", "bond_dissociation_enthalpy_ev": 3.903}
{"bond": "C-N", "radicals_formed": "CCOC([NH])=O + [CH2]C(C)=O", "bond_dissociation_enthalpy_ev": 3.956}
{"bond": "C-H", "radicals_formed": "[CH2]C(=O)CNC(=O)OCC + [H]", "bond_dissociation_enthalpy_ev": 4.177}
{"bond": "C-H", "radicals_formed": "C[CH]OC(=O)NCC(C)=O + [H]", "bond_dissociation_enthalpy_ev": 4.233}
{"bond": "C-O", "radicals_formed": "CC[O] + CC(=O)CN[C]=O", "bond_dissociation_enthalpy_ev": 4.320}
{"bond": "C-N", "radicals_formed": "CCO[C]=O + CC(=O)C[NH]", "bond_dissociation_enthalpy_ev": 4.419}
{"bond": "C-H", "radicals_formed": "[CH2]COC(=O)NCC(C)=O + [H]", "bond_dissociation_enthalpy_ev": 4.460}
{"bond": "N-H", "radicals_formed": "CCOC(=O)[N]CC(C)=O + [H]", "bond_dissociation_enthalpy_ev": 4.752}